Computed positions (Å), molecules relaxed and distorted. Atoms in the order of the SMILES, hydrogens last

COC(=O)[C@@H]1CC[C@H](F)C1

0.24 eV higher:
21
positions
C -0.06 0.00 3.53
O 0.48 -0.20 2.21
C -0.45 -0.34 1.25
O -1.63 -0.32 1.47
C 0.21 -0.50 -0.10
C 0.86 0.81 -0.58
C 0.90 0.62 -2.09
C -0.46 0.02 -2.39
F -1.49 1.16 -2.42
C -0.77 -0.90 -1.22
H -0.67 -0.85 3.81
H 0.80 0.09 4.18
H -0.66 0.90 3.55
H 1.00 -1.25 0.02
H 1.83 0.98 -0.12
H 0.21 1.65 -0.33
H 1.68 -0.11 -2.35
H 1.08 1.53 -2.65
H -0.52 -0.47 -3.37
H -1.80 -0.76 -0.91
H -0.64 -1.95 -1.50

Relaxed:
21
positions
C -0.06 0.00 3.53
O 0.48 -0.20 2.21
C -0.45 -0.34 1.25
O -1.63 -0.32 1.47
C 0.21 -0.50 -0.10
C 0.86 0.81 -0.58
C 0.90 0.62 -2.09
C -0.46 0.02 -2.39
F -1.39 1.06 -2.41
C -0.77 -0.90 -1.22
H -0.67 -0.85 3.81
H 0.80 0.09 4.18
H -0.66 0.90 3.55
H 1.00 -1.25 0.02
H 1.83 0.98 -0.12
H 0.21 1.65 -0.33
H 1.68 -0.11 -2.35
H 1.08 1.53 -2.65
H -0.52 -0.47 -3.37
H -1.80 -0.76 -0.91
H -0.64 -1.95 -1.50

O=[N+]([O-])/C=N/O

5.28 eV higher:
8
positions
O -2.15 -0.85 -0.89
N -0.97 -0.91 -0.22
O -0.68 -1.95 0.42
C -0.10 0.32 -0.10
N 0.76 0.12 0.66
O 1.63 1.36 0.23
H -0.60 0.78 -1.14
H 2.19 1.38 0.68

Relaxed:
8
positions
O -2.07 -1.00 -0.80
N -1.04 -1.04 -0.15
O -0.65 -1.97 0.54
C -0.23 0.17 -0.23
N 0.85 0.20 0.44
O 1.50 1.40 0.26
H -0.64 0.94 -0.86
H 2.28 1.30 0.81